Relaxed molecules: calculated positions (pm); atoms in the order of the SMILES, hydrogens last

atom  x (pm)  y (pm)  z (pm)
O1    14.5    -26.0   -237.7
C2    116.9   -82.5   -156.4
C3    70.1    -77.9   -14.6
C4    170.5   -62.8   96.1
C5    80.1    52.2    60.0
C6    -25.4   94.7    155.6
C7    -156.8  94.6    132.4
C8    -220.0  54.5    3.7
F9    -283.6  -65.7   18.8
F10   -316.9  145.1   -28.1
H11   37.0    -40.1   -329.7
H12   137.0   -185.7  -186.3
H13   209.7   -25.3   -166.1
H14   -16.4   -138.9  7.3
H15   150.3   -115.0  188.4
H16   274.9   -55.2   69.5
H17   128.1   133.0   6.1
H18   8.9     129.1   252.6
H19   -226.5  126.0   209.1
H20   -152.0  46.3    -80.6

Bonds of each atom but hydrogen, with their lengths:
O1: C2 142.4, H11 95.8
C2: O1 142.4, C3 149.4, H12 109.3, H13 109.4
C3: C2 149.4, C4 150.2, C5 150.3, H14 108.1
C4: C3 150.2, C5 150.7, H15 107.9, H16 108.0
C5: C3 150.3, C4 150.7, C6 148.6, H17 108.3
C6: C5 148.6, C7 133.4, H18 108.5
C7: C6 133.4, C8 148.9, H19 108.3
C8: C7 148.9, F9 136.8, F10 136.4, H20 108.6
F9: C8 136.8
F10: C8 136.4

Double bond: C6=C7

SMILES: OC[C@H]1C[C@@H]1/C=C\C(F)F

atom  x (pm)  y (pm)  z (pm)
C1    -459.4  -251.5  -176.6
C2    -356.5  -148.2  -172.9
C3    -271.0  -62.8   -169.0
C4    -170.8  38.5    -167.7
C5    -100.5  72.1    -58.5
C6    2.9     176.3   -57.7
C7    26.7    259.1   66.7
C8    129.8   159.5   23.7
C9    154.8   35.5    103.5
C10   212.5   -89.3   32.8
C11   295.6   -116.9  160.1
C12   277.2   31.6    198.1
H13   -519.7  -249.2  -85.9
H14   -525.6  -236.8  -261.7
H15   -414.8  -350.5  -185.1
H16   -151.7  89.9    -261.2
H17   -120.9  20.3    34.4
H18   14.9    228.4   -151.8
H19   46.4    364.5   54.0
H20   -32.7   233.8   153.5
H21   218.6   200.2   -23.4
H22   65.5    7.3     159.6
H23   276.7   -59.4   -50.2
H24   142.8   -165.2  -1.8
H25   396.9   -154.3  147.8
H26   241.7   -182.0  228.7
H27   358.3   92.4    157.8
H28   262.3   57.0    302.8

Bonds of each atom but hydrogen, with their lengths:
C1: C2 145.9, H13 108.9, H14 108.8, H15 108.9
C2: C1 145.9, C3 120.9
C3: C2 120.9, C4 142.5
C4: C3 142.5, C5 134.1, H16 108.4
C5: C4 134.1, C6 146.8, H17 108.3
C6: C5 146.8, C7 151.3, C8 151.7, H18 108.2
C7: C6 151.3, C8 149.7, H19 108.0, H20 108.2
C8: C6 151.7, C7 149.7, C9 149.6, H21 108.4
C9: C8 149.6, C10 154.6, C12 154.7, H22 109.2
C10: C9 154.6, C11 154.5, H23 109.1, H24 108.7
C11: C10 154.5, C12 154.4, H25 108.7, H26 108.9
C12: C9 154.7, C11 154.4, H27 109.1, H28 108.8

Double bond: C4=C5
Triple bond: C2#C3

SMILES: CC#C/C=C/[C@H]1C[C@H]1C1CCC1

atom  x (pm)  y (pm)  z (pm)
C1    -115.5  65.7    -124.7
P2    31.3    8.2     -38.4
C3    64.2    130.0   89.5
O4    147.7   -21.6   -124.7
C5    -18.3   -143.6  48.8
O6    99.5    -206.9  95.4
H7    -199.1  78.6    -56.0
H8    -142.2  -6.8    -201.3
H9    -93.7   160.9   -172.8
H10   99.9    221.6   42.8
H11   -25.0   151.4   148.2
H12   142.2   91.0    154.7
H13   -73.8   -207.3  -20.9
H14   -82.0   -123.2  134.8
H15   164.7   -198.0  24.8

Bonds of each atom but hydrogen, with their lengths:
C1: P2 179.7, H7 109.0, H8 108.8, H9 108.9
P2: C1 179.7, C3 179.7, O4 147.9, C5 182.0
C3: P2 179.7, H10 108.8, H11 108.9, H12 108.9
O4: P2 147.9
C5: P2 182.0, O6 141.6, H13 109.5, H14 108.9
O6: C5 141.6, H15 96.5

Double bond: P2=O4

SMILES: CP(C)(=O)CO

atom  x (pm)  y (pm)  z (pm)
N1    268.2   0.3     -485.2
C2    195.7   10.7    -395.4
C3    105.9   23.1    -284.3
C4    -15.8   -45.4   -285.2
C5    -102.2  -33.6   -177.7
C6    -68.5   46.7    -68.8
C7    -160.9  49.8    51.9
N8    -300.0  42.8    8.7
C9    -135.5  171.4   132.8
N10   -121.0  265.5   198.5
C11   -133.8  -73.7   141.8
C12   8.3     -86.9   182.5
C13   83.5    -29.6   279.9
C14   217.2   -77.6   260.8
C15   212.3   -160.0  153.5
O16   85.9    -167.2  104.1
C17   52.8    115.3   -68.5
C18   140.1   103.6   -175.8
H19   -41.6   -107.3  -369.9
H20   -196.4  -86.4   -177.4
H21   -323.7  124.2   -46.8
H22   -361.4  42.4    89.3
H23   -197.5  -66.4   230.1
H24   -164.2  -161.3  84.7
H25   48.3    39.0    354.8
H26   304.2   -54.2   319.4
H27   285.9   -219.4  102.5
H28   79.7    177.7   15.5
H29   234.2   156.6   -175.7

Bonds of each atom but hydrogen, with their lengths:
N1: C2 115.9
C2: N1 115.9, C3 143.4
C3: C2 143.4, C4 139.7, C18 139.4
C4: C3 139.7, C5 138.4, H19 108.0
C5: C4 138.4, C6 139.4, H20 108.0
C6: C5 139.4, C7 152.0, C17 139.4
C7: C6 152.0, N8 145.8, C9 148.2, C11 155.1
N8: C7 145.8, H21 101.3, H22 101.3
C9: C7 148.2, N10 115.7
N10: C9 115.7
C11: C7 155.1, C12 148.4, H23 109.1, H24 108.9
C12: C11 148.4, C13 135.7, O16 136.4
C13: C12 135.7, C14 143.3, H25 107.5
C14: C13 143.3, C15 135.4, H26 107.5
C15: C14 135.4, O16 135.9, H27 107.5
O16: C12 136.4, C15 135.9
C17: C6 139.4, C18 138.8, H28 108.0
C18: C3 139.4, C17 138.8, H29 108.0

Triple bonds: N1#C2, C9#N10
Aromatic bonds: C3:C4, C3:C18, C4:C5, C5:C6, C6:C17, C12:C13, C12:O16, C13:C14, C14:C15, C15:O16, C17:C18

SMILES: N#Cc1ccc([C@](N)(C#N)Cc2ccco2)cc1

atom  x (pm)  y (pm)  z (pm)
O1    270.0   188.1   -63.2
C2    225.0   200.8   -174.4
O3    204.6   321.6   -230.7
C4    185.3   91.4    -265.0
C5    242.8   -45.2   -240.0
C6    98.1    -22.2   -209.7
C7    49.2    -21.2   -71.0
C8    -73.3   -63.8   -38.0
C9    -130.3  -68.9   97.0
C10   -64.2   -17.9   209.5
C11   -122.1  -25.9   335.2
C12   -247.4  -84.7   351.7
C13   -314.2  -135.3  240.9
C14   -256.0  -127.2  114.9
H15   232.1   386.7   -165.0
H16   164.7   121.4   -366.5
H17   309.2   -52.4   -155.1
H18   268.6   -104.6  -326.1
H19   27.6    -60.0   -282.5
H20   117.9   14.8    4.4
H21   -138.6  -99.7   -117.2
H22   32.8    28.6    198.6
H23   -69.7   14.0    420.9
H24   -292.2  -90.7   449.8
H25   -411.4  -181.1  252.4
H26   -308.4  -166.7  28.8

Bonds of each atom but hydrogen, with their lengths:
O1: C2 120.6
C2: O1 120.6, O3 134.8, C4 147.5
O3: C2 134.8, H15 96.5
C4: C2 147.5, C5 150.3, C6 153.5, H16 107.8
C5: C4 150.3, C6 149.6, H17 108.0, H18 107.7
C6: C4 153.5, C5 149.6, C7 147.1, H19 108.2
C7: C6 147.1, C8 133.8, H20 108.2
C8: C7 133.8, C9 146.6, H21 108.7
C9: C8 146.6, C10 140.1, C14 139.7
C10: C9 140.1, C11 138.6, H22 108.1
C11: C10 138.6, C12 139.4, H23 108.1
C12: C11 139.4, C13 138.9, H24 108.0
C13: C12 138.9, C14 139.0, H25 108.1
C14: C9 139.7, C13 139.0, H26 108.3

Double bonds: O1=C2, C7=C8
Aromatic bonds: C9:C10, C9:C14, C10:C11, C11:C12, C12:C13, C13:C14

SMILES: O=C(O)[C@H]1C[C@H]1/C=C/c1ccccc1

atom  x (pm)  y (pm)  z (pm)
C1    32.2    -26.3   122.5
C2    -98.2   40.1    72.7
C3    -99.2   17.0    -78.6
C4    48.6    25.4    -115.4
C5    115.9   -55.3   -4.2
H6    11.6    -118.2  177.2
H7    85.6    39.7    190.7
H8    -186.7  0.3     122.0
H9    -95.4   147.3   92.7
H10   -161.7  88.3    -132.2
H11   -136.5  -83.3   -101.0
H12   70.9    -12.8   -215.0
H13   81.2    129.6   -111.6
H14   110.6   -161.5  -28.8
H15   221.1   -30.4   8.5

Bonds of each atom but hydrogen, with their lengths:
C1: C2 154.6, C5 154.6, H6 108.9, H7 108.9
C2: C1 154.6, C3 153.1, H8 108.8, H9 109.1
C3: C2 153.1, C4 152.5, H10 108.9, H11 109.3
C4: C3 152.5, C5 153.0, H12 109.0, H13 109.2
C5: C1 154.6, C4 153.0, H14 109.1, H15 108.9

SMILES: C1CCCC1

atom  x (pm)  y (pm)  z (pm)
C1    111.4   342.1   279.7
C2    50.1    225.5   299.7
C3    -88.7   193.2   254.0
C4    -91.6   78.0    154.2
C5    -231.2  39.4    105.8
C6    -201.7  -51.0   -13.3
C7    -82.1   16.5    -84.9
C8    12.0    -83.4   -146.6
C9    89.7    -167.2  -66.1
C10   174.9   -261.1  -121.8
C11   183.7   -272.9  -260.7
C12   271.6   -370.0  -319.1
N13   342.5   -448.6  -366.1
C14   106.9   -190.1  -342.5
C15   22.1    -96.4   -285.1
C16   -17.0   106.9   23.4
H17   61.6    423.6   228.7
H18   212.4   359.3   313.9
H19   103.5   146.1   351.1
H20   -133.7  281.7   208.1
H21   -150.3  166.6   340.4
H22   -47.1   -10.2   201.6
H23   -291.3  -9.1    182.7
H24   -284.3  129.3   73.3
H25   -286.5  -65.3   -80.2
H26   -171.5  -149.6  22.6
H27   -120.3  79.6    -165.3
H28   83.6    -158.7  41.7
H29   234.8   -325.4  -58.8
H30   114.2   -199.5  -449.9
H31   -37.1   -32.1   -348.9
H32   -31.3   211.9   -3.1
H33   90.4    90.9    31.8

Bonds of each atom but hydrogen, with their lengths:
C1: C2 133.2, H17 108.3, H18 108.0
C2: C1 133.2, C3 149.7, H19 108.6
C3: C2 149.7, C4 152.4, H20 109.4, H21 109.4
C4: C3 152.4, C5 152.7, C16 153.3, H22 109.6
C5: C4 152.7, C6 152.4, H23 109.0, H24 109.4
C6: C5 152.4, C7 154.9, H25 109.0, H26 109.2
C7: C6 154.9, C8 150.5, C16 155.4, H27 109.1
C8: C7 150.5, C9 139.8, C15 139.5
C9: C8 139.8, C10 138.5, H28 108.3
C10: C9 138.5, C11 139.7, H29 108.1
C11: C10 139.7, C12 143.4, C14 139.4
C12: C11 143.4, N13 115.8
N13: C12 115.8
C14: C11 139.4, C15 138.8, H30 108.1
C15: C8 139.5, C14 138.8, H31 108.2
C16: C4 153.3, C7 155.4, H32 109.2, H33 108.9

Double bond: C1=C2
Triple bond: C12#N13
Aromatic bonds: C8:C9, C8:C15, C9:C10, C10:C11, C11:C14, C14:C15

SMILES: C=CC[C@H]1CC[C@H](c2ccc(C#N)cc2)C1

atom  x (pm)  y (pm)  z (pm)
C1    197.0   162.0   -0.3
C2    160.3   52.1    65.4
C3    18.4    5.0     76.1
C4    -28.5   2.3     220.4
C5    -174.7  -31.6   228.9
O6    -255.8  -14.0   141.7
O7    -207.7  -82.6   349.1
O8    6.7     -128.8  28.0
C9    -54.7   -138.6  -100.2
C10   24.3    -70.1   -207.0
C11   -24.8   31.7    -277.9
S12   58.0    124.7   -401.0
H13   124.4   222.9   -52.6
H14   300.3   193.2   -4.7
H15   234.2   -9.6    115.2
H16   -46.8   71.1    18.6
H17   -14.2   99.9    267.3
H18   28.9    -70.5   277.6
H19   -302.9  -98.3   346.6
H20   -156.1  -97.9   -95.7
H21   -61.0   -245.7  -119.3
H22   126.2   -103.8  -222.3
H23   -126.1  66.6    -261.2
H24   174.9   60.0    -392.7

Bonds of each atom but hydrogen, with their lengths:
C1: C2 133.2, H13 108.2, H14 108.0
C2: C1 133.2, C3 149.9, H15 108.4
C3: C2 149.9, C4 151.8, O8 142.7, H16 109.2
C4: C3 151.8, C5 150.3, H17 109.2, H18 108.9
C5: C4 150.3, O6 120.4, O7 134.7
O6: C5 120.4
O7: C5 134.7, H19 96.5
O8: C3 142.7, C9 142.5
C9: O8 142.5, C10 149.5, H20 109.4, H21 109.0
C10: C9 149.5, C11 133.4, H22 108.4
C11: C10 133.4, S12 175.1, H23 108.4
S12: C11 175.1, H24 133.9

Double bonds: C1=C2, C5=O6, C10=C11

SMILES: C=C[C@H](CC(=O)O)OC/C=C/S